# Vibrations (computed, gas phase, harmonic)

## C#Cc1cc(OC)sc1[C@H](C)CCC, C12H16OS

Harmonic vibrations (cm^-1): 34, 48, 75, 102, 111, 127, 141, 148, 175, 222, 236, 243, 258, 280, 324, 372, 398, 424, 460, 478, 510, 513, 563, 565, 597, 658, 667, 676, 767, 780, 794, 860, 886, 928, 943, 1006, 1034, 1050, 1075, 1101, 1139, 1164, 1181, 1184, 1221, 1228, 1261, 1266, 1301, 1335, 1364, 1386, 1389, 1392, 1413, 1422, 1472, 1486, 1495, 1501, 1501, 1503, 1510, 1516, 1518, 1558, 1602, 2160, 3012, 3028, 3031, 3032, 3033, 3049, 3062, 3072, 3098, 3106, 3107, 3118, 3120, 3168, 3242, 3463
Zero-point energy: 157.0 kcal/mol
Entropy at 298.15 K (vibrations below 60 cm^-1 counted as 60): 523.1 J/(mol K)
Rotational constants (GHz): 0.849, 0.420, 0.362

## C1C[C@H]2C[C@H](Cc3nn[nH]n3)C[C@@H]2O1, C9H14N4O

Harmonic vibrations (cm^-1): 34, 41, 92, 95, 134, 193, 264, 292, 338, 364, 415, 483, 540, 576, 592, 628, 686, 701, 738, 798, 821, 833, 852, 892, 934, 943, 964, 992, 1012, 1029, 1049, 1063, 1076, 1087, 1138, 1140, 1148, 1160, 1182, 1186, 1199, 1219, 1236, 1254, 1262, 1266, 1292, 1302, 1309, 1326, 1338, 1364, 1370, 1386, 1393, 1409, 1426, 1475, 1494, 1502, 1505, 1512, 1530, 1546, 2933, 3009, 3044, 3048, 3058, 3059, 3061, 3069, 3096, 3113, 3117, 3119, 3123, 3663
Zero-point energy: 150.0 kcal/mol
Entropy at 298.15 K (vibrations below 60 cm^-1 counted as 60): 447.0 J/(mol K)
Rotational constants (GHz): 1.210, 0.491, 0.447

## c1cc(Cc2ccc3sncc3c2)n[nH]1, C11H9N3S

Harmonic vibrations (cm^-1): 22, 26, 52, 126, 206, 217, 271, 313, 331, 380, 428, 490, 506, 521, 555, 602, 647, 676, 693, 714, 738, 755, 761, 785, 833, 844, 869, 880, 910, 926, 946, 962, 985, 996, 1065, 1086, 1107, 1165, 1171, 1184, 1221, 1248, 1273, 1297, 1324, 1332, 1378, 1415, 1440, 1464, 1480, 1489, 1504, 1529, 1576, 1596, 1656, 3052, 3102, 3173, 3177, 3192, 3201, 3260, 3278, 3691
Zero-point energy: 114.5 kcal/mol
Entropy at 298.15 K (vibrations below 60 cm^-1 counted as 60): 452.8 J/(mol K)
Rotational constants (GHz): 1.664, 0.250, 0.240

## CCOc1nnc(N)c([C@H](O)c2nc(C(=O)NC(F)F)no2)n1, C10H11F2N7O4

Harmonic vibrations (cm^-1): 12, 21, 29, 42, 58, 62, 66, 80, 101, 120, 127, 174, 187, 212, 223, 252, 263, 304, 310, 337, 338, 372, 394, 428, 442, 458, 474, 492, 517, 559, 563, 567, 597, 618, 639, 653, 663, 700, 744, 789, 802, 807, 821, 834, 859, 868, 919, 942, 1015, 1024, 1042, 1099, 1110, 1120, 1121, 1135, 1146, 1158, 1172, 1187, 1205, 1226, 1290, 1307, 1323, 1347, 1356, 1376, 1388, 1395, 1419, 1427, 1450, 1452, 1487, 1495, 1507, 1530, 1535, 1572, 1582, 1609, 1628, 1670, 1796, 3055, 3058, 3065, 3110, 3137, 3144, 3176, 3526, 3613, 3639, 3676
Zero-point energy: 152.6 kcal/mol
Entropy at 298.15 K (vibrations below 60 cm^-1 counted as 60): 642.5 J/(mol K)
Rotational constants (GHz): 0.543, 0.103, 0.097